## Computed isomers (isolated molecules, 298.15 K)

### C9H12O3S (±0.01 eV)

| isomer | relative enthalpy (eV) |
| --- | --- |
| C[S@@](=O)C[C@H](O)Oc1ccccc1 | 0.000 |
| C[S@@](=O)C[C@@H](O)Oc1ccccc1 | 0.016 |

### C3H4N2O5 (±0.009 eV)

| isomer | relative enthalpy (eV) |
| --- | --- |
| O=[N+]([O-])/C=C/OC[N+](=O)[O-] | 0.000 |
| O=[N+]([O-])/C=C\OC[N+](=O)[O-] | 0.144 |

### C8H14S3 (±0.02 eV)

| isomer | relative enthalpy (eV) |
| --- | --- |
| C1CSS[C@@H]2CSCC[C@H]2C1 | 0.000 |
| C1CS[C@@H]2CCSC[C@H]2SC1 | 0.226 |

### C12H20F3N3O2S (±0.013 eV)

| isomer | relative enthalpy (eV) |
| --- | --- |
| C[C@@H]1CCN[C@H](C(F)(F)F)N1C(=O)N[C@@H]1SCC[C@@H]1CO | 0.000 |
| C[C@@H]1CCN[C@@H](C(F)(F)F)N1C(=O)N[C@H]1SCC[C@H]1CO | 0.068 |
| C[C@@H]1CCN[C@@H](C(F)(F)F)N1C(=O)N[C@@H]1SCC[C@@H]1CO | 0.160 |
| C[C@@H]1CCN[C@@H](C(F)(F)F)N1C(=O)N[C@H]1SCC[C@@H]1CO | 0.196 |

### C14H25NO (±0.011 eV)

| isomer | relative enthalpy (eV) |
| --- | --- |
| C1CO[C@@]23CCCNCC[C@H]2CCC[C@H]3C1 | 0.000 |
| C1CO[C@@]23CCCNCC[C@@H]2CCC[C@H]3C1 | 0.014 |
| C1CO[C@@]23CCCNCC[C@@H]2CCC[C@@H]3C1 | 0.140 |
| C1CO[C@@]23CCCNCC[C@H]2CCC[C@@H]3C1 | 0.249 |

### C20H36N2O (±0.04 eV)

| isomer | relative enthalpy (eV) |
| --- | --- |
| CN[C@@H]1CC[C@@H]2C[C@@H](C(C)(C)C)C[C@H]2[C@@H]1C(=O)[C@@H]1CCCNC1 | 0.000 |
| N[C@@H]1CCCC[C@@H]2C[C@H](O[C@H]3CCC[C@@H]4CCNC[C@H]43)C[C@@H]2C1 | 0.281 |
| CC(C)[C@@H]1CCCC[C@@](C)(/C=N/[C@]23CCCC[C@@H]2COCN3)C1 | 0.550 |